Vibrations, computed (gas phase, harmonic)

O=[N+]([O-])[C@@]1(CO)COC[C@@H]1Sc1cnccn1, C9H11N3O4S:

Vibrational wavenumbers, cm⁻¹: 36, 47, 56, 96, 100, 168, 173, 190, 196, 207, 266, 281, 298, 352, 379, 413, 429, 451, 483, 496, 512, 572, 628, 686, 720, 738, 764, 777, 793, 851, 853, 899, 947, 969, 988, 989, 990, 1025, 1044, 1066, 1079, 1103, 1141, 1146, 1156, 1188, 1202, 1213, 1233, 1256, 1282, 1304, 1311, 1324, 1360, 1383, 1392, 1414, 1418, 1434, 1484, 1492, 1513, 1526, 1563, 1604, 1609, 3025, 3030, 3064, 3124, 3129, 3132, 3159, 3176, 3187, 3206, 3816
Zero-point energy: 133.1 kcal/mol
Entropy at 298.15 K (vibrations below 60 cm^-1 counted as 60): 513.8 J/(mol K)
Rotational constants (GHz): 0.720, 0.344, 0.291

O=[N+]([O-])[C@@]1(CO)COC[C@H]1Sc1cnccn1, C9H11N3O4S:

Vibrational wavenumbers, cm⁻¹: 22, 53, 60, 96, 121, 140, 163, 174, 177, 200, 220, 274, 284, 330, 372, 400, 412, 468, 486, 501, 595, 634, 638, 674, 730, 764, 774, 775, 793, 850, 875, 926, 949, 952, 956, 985, 1022, 1030, 1068, 1081, 1092, 1121, 1131, 1154, 1165, 1191, 1212, 1216, 1234, 1261, 1286, 1302, 1313, 1331, 1366, 1391, 1400, 1417, 1419, 1481, 1498, 1508, 1520, 1531, 1560, 1599, 1614, 3029, 3037, 3056, 3108, 3123, 3125, 3136, 3178, 3189, 3209, 3613
Zero-point energy: 133.1 kcal/mol
Entropy at 298.15 K (vibrations below 60 cm^-1 counted as 60): 517.5 J/(mol K)
Rotational constants (GHz): 0.836, 0.289, 0.270